# Bond lengths and angles, computed (isolated molecules, atoms numbered as in the SMILES, hydrogens last)

## CC(=O)N/C=C/C=C/C=C/Cc1ccccc1

bond,length (Å)
C1-C2,1.507
C2=O3,1.214
C2-N4,1.373
N4-C5,1.391
C5=C6,1.342
C6-C7,1.444
C7=C8,1.347
C8-C9,1.448
C9=C10,1.341
C10-C11,1.504
C11-C12,1.503
C12:C13,1.394
C13:C14,1.390
C14:C15,1.391
C15:C16,1.391
C16:C17,1.391
C17:C12,1.394

angle,value (degrees)
C1-C2-O3,122.8
C1-C2-N4,115.0
O3-C2-N4,122.2
C2-N4-C5,122.4
N4-C5-C6,124.0
C5-C6-C7,122.6
C6-C7-C8,123.8
C7-C8-C9,123.8
C8-C9-C10,123.3
C9-C10-C11,125.7
C10-C11-C12,114.1
C11-C12-C13,120.6
C11-C12-C17,120.7
C13-C12-C17,118.7

## CC(=O)N/C=C/C=C/C=C\Cc1ccccc1

bond,length (Å)
C1-C2,1.507
C2=O3,1.214
C2-N4,1.374
N4-C5,1.389
C5=C6,1.343
C6-C7,1.442
C7=C8,1.349
C8-C9,1.448
C9=C10,1.344
C10-C11,1.500
C11-C12,1.512
C12:C13,1.396
C13:C14,1.389
C14:C15,1.392
C15:C16,1.389
C16:C17,1.393
C17:C12,1.392

angle,value (degrees)
C1-C2-O3,122.6
C1-C2-N4,115.2
O3-C2-N4,122.2
C2-N4-C5,122.5
N4-C5-C6,123.8
C5-C6-C7,122.4
C6-C7-C8,124.1
C7-C8-C9,122.8
C8-C9-C10,126.6
C9-C10-C11,126.5
C10-C11-C12,111.6
C11-C12-C13,120.0
C11-C12-C17,121.2
C13-C12-C17,118.7

## CC(=O)N/C=C/C=C\C=C/Cc1ccccc1

bond,length (Å)
C1-C2,1.507
C2=O3,1.214
C2-N4,1.374
N4-C5,1.388
C5=C6,1.343
C6-C7,1.444
C7=C8,1.352
C8-C9,1.449
C9=C10,1.345
C10-C11,1.499
C11-C12,1.513
C12:C13,1.396
C13:C14,1.389
C14:C15,1.392
C15:C16,1.389
C16:C17,1.392
C17:C12,1.392

angle,value (degrees)
C1-C2-O3,122.7
C1-C2-N4,115.1
O3-C2-N4,122.2
C2-N4-C5,122.6
N4-C5-C6,123.7
C5-C6-C7,121.7
C6-C7-C8,126.6
C7-C8-C9,125.4
C8-C9-C10,126.0
C9-C10-C11,126.8
C10-C11-C12,111.9
C11-C12-C13,120.2
C11-C12-C17,121.1
C13-C12-C17,118.7

## CC(=O)N/C=C/C=C/C=C/F

bond,length (Å)
C1-C2,1.507
C2=O3,1.214
C2-N4,1.374
N4-C5,1.389
C5=C6,1.342
C6-C7,1.443
C7=C8,1.347
C8-C9,1.446
C9=C10,1.332
C10-F11,1.341

angle,value (degrees)
C1-C2-O3,122.8
C1-C2-N4,115.0
O3-C2-N4,122.2
C2-N4-C5,122.6
N4-C5-C6,123.6
C5-C6-C7,122.8
C6-C7-C8,123.5
C7-C8-C9,123.8
C8-C9-C10,122.0
C9-C10-F11,121.5